Computed effects of one substituent (gas phase, 298.15 K, ±0.02 eV):

**Bond dissociation enthalpy**

{"substituent": "amino", "molecule": "Nc1c[nH]cn1", "product": "Nc1[c][nH]cn1 + [H]", "bond_dissociation_enthalpy_ev": 4.877}
{"substituent": "methylsulfonyl", "molecule": "CS(=O)(=O)c1c[nH]cn1", "product": "CS(=O)(=O)c1[c][nH]cn1 + [H]", "bond_dissociation_enthalpy_ev": 5.317}
{"substituent": "acetyl", "molecule": "CC(=O)c1c[nH]cn1", "product": "CC(=O)c1[c][nH]cn1 + [H]", "bond_dissociation_enthalpy_ev": 5.278}
{"substituent": "bromo", "molecule": "Brc1c[nH]cn1", "product": "Brc1[c][nH]cn1 + [H]", "bond_dissociation_enthalpy_ev": 5.293}
{"substituent": "phenyl", "molecule": "c1ccc(-c2c[nH]cn2)cc1", "product": "[c]1[nH]cnc1-c1ccccc1 + [H]", "bond_dissociation_enthalpy_ev": 5.202}

{"substituent": "tert-butyl", "molecule": "CC(C)(C)c1ccc2nc(S)[nH]c2c1", "product": "CC(C)(C)c1ccc2c(c1)[N]C(S)=N2 + [H]", "bond_dissociation_enthalpy_ev": 3.994}
{"substituent": "amino", "molecule": "Nc1ccc2nc(S)[nH]c2c1", "product": "Nc1ccc2c(c1)[N]C(S)=N2 + [H]", "bond_dissociation_enthalpy_ev": 3.735}
{"substituent": "formyl", "molecule": "O=Cc1ccc2nc(S)[nH]c2c1", "product": "O=Cc1ccc2c(c1)[N]C(S)=N2 + [H]", "bond_dissociation_enthalpy_ev": 4.119}
{"substituent": "hydroxymethyl", "molecule": "OCc1ccc2nc(S)[nH]c2c1", "product": "OCc1ccc2c(c1)[N]C(S)=N2 + [H]", "bond_dissociation_enthalpy_ev": 4.046}
{"substituent": "dimethylamino", "molecule": "CN(C)c1ccc2nc(S)[nH]c2c1", "product": "CN(C)c1ccc2c(c1)[N]C(S)=N2 + [H]", "bond_dissociation_enthalpy_ev": 3.668}

**Esterification with methanol with CO**

{"substituent": "fluoro", "molecule": "O=C(O)CC(=O)OF", "product": "COC(=O)CC(=O)OF + O", "reaction_enthalpy_ev": -0.243}
{"substituent": "silyl", "molecule": "O=C(O)CC(=O)O[SiH3]", "product": "COC(=O)CC(=O)O[SiH3] + O", "reaction_enthalpy_ev": -0.220}
{"substituent": "2-thienyl", "molecule": "O=C(O)CC(=O)Oc1cccs1", "product": "COC(=O)CC(=O)Oc1cccs1 + O", "reaction_enthalpy_ev": -0.229}
{"substituent": "isopropyl", "molecule": "CC(C)OC(=O)CC(=O)O", "product": "COC(=O)CC(=O)OC(C)C + O", "reaction_enthalpy_ev": -0.187}
{"substituent": "phenoxy", "molecule": "O=C(O)CC(=O)OOc1ccccc1", "product": "COC(=O)CC(=O)OOc1ccccc1 + O", "reaction_enthalpy_ev": -0.259}